Acidities, calculated (gas phase, 298.15 K, ±0.6 kcal/mol)

[N-]=[N+]=CC(=O)Cc1ccc(F)cc1

| ion formed | atom | deprotonation enthalpy (kcal/mol) |
| --- | --- | --- |
| [N-]=[N+]=CC(=O)[CH-]c1ccc(F)cc1 | C | 345.5 |

Nc1ccc(CC(O)=CCc2ccccc2)cc1

| ion formed | atom | deprotonation enthalpy (kcal/mol) |
| --- | --- | --- |
| Nc1ccc(CC([O-])=CCc2ccccc2)cc1 | O | 347.9 |
| [NH-]c1ccc(CC(O)=CCc2ccccc2)cc1 | N | 359.0 |

OC1CCCNCCC1

| ion formed | atom | deprotonation enthalpy (kcal/mol) |
| --- | --- | --- |
| [O-]C1CCCNCCC1 | O | 378.5 |

CC(=O)C=C(O)[N+](=O)[O-]

| ion formed | atom | deprotonation enthalpy (kcal/mol) |
| --- | --- | --- |
| CC(=O)C=C([O-])[N+](=O)[O-] | O | 307.1 |

CC(O)(c1nncc(N)c1S(=O)(=O)c1ncsn1)C(F)F

| ion formed | atom | deprotonation enthalpy (kcal/mol) |
| --- | --- | --- |
| CC(O)(c1nncc([NH-])c1S(=O)(=O)c1ncsn1)C(F)F | N | 330.2 |
| CC([O-])(c1nncc(N)c1S(=O)(=O)c1ncsn1)C(F)F | O | 343.8 |

NNC#Cc1cc[nH]n1

| ion formed | atom | deprotonation enthalpy (kcal/mol) |
| --- | --- | --- |
| NNC#Cc1cc[n-]n1 | N | 346.2 |
| N[N-]C#Cc1cc[nH]n1 | N | 356.0 |
| [NH-]NC#Cc1cc[nH]n1 | N | 381.6 |

CC(=O)CC(Br)CCc1cccs1

| ion formed | atom | deprotonation enthalpy (kcal/mol) |
| --- | --- | --- |
| [CH2-]C(=O)CC(Br)CCc1cccs1 | C | 354.8 |

C=Cc1cc[nH]c(=O)c1

| ion formed | atom | deprotonation enthalpy (kcal/mol) |
| --- | --- | --- |
| C=Cc1cc[n-]c(=O)c1 | N | 345.9 |

CC(C)c1ccc(S(C)(=O)=O)nc1

| ion formed | atom | deprotonation enthalpy (kcal/mol) |
| --- | --- | --- |
| [CH2-]S(=O)(=O)c1ccc(C(C)C)cn1 | C | 364.5 |